**Conformers, calculated (gas phase, atoms numbered as in the SMILES, hydrogens last, ±0.4 kJ/mol)**

**C=C/C=C(/C=O)C1CC1**

conformer: shape | relative energy (kJ/mol)
1: C1-C2-C3-C4 179°; C3-C4-C5-O6 175°; C3-C4-C7-C8 50° | 0.00
2: C1-C2-C3-C4 179°; C3-C4-C5-O6 -4°; C3-C4-C7-C8 57° | 7.25
3: C1-C2-C3-C4 28°; C3-C4-C5-O6 175°; C3-C4-C7-C8 49° | 13.41
4: C1-C2-C3-C4 -180°; C3-C4-C5-O6 1°; C3-C4-C7-C8 36° | 14.72
5: C1-C2-C3-C4 29°; C3-C4-C5-O6 0°; C3-C4-C7-C8 123° | 20.51

19
C=C/C=C(/C=O)C1CC1 conformer 1, 0.00 kJ/mol
C -1.5001 -2.8301 0.4512
C -0.6659 -1.8050 0.2294
C -0.8532 -0.5101 0.8513
C -0.0646 0.5753 0.6977
C -0.4050 1.7513 1.5218
O 0.2460 2.7713 1.5672
C 1.1270 0.6637 -0.1820
C 1.0594 0.2438 -1.6269
C 1.1471 1.6990 -1.2703
H -2.3576 -2.7206 1.1021
H -1.3424 -3.7941 -0.0084
H 0.1898 -1.9335 -0.4184
H -1.7032 -0.4218 1.5231
H -1.3216 1.6377 2.1304
H 2.0730 0.5081 0.3203
H 0.1119 -0.1198 -1.9955
H 1.9288 -0.2328 -2.0537
H 2.0739 2.2206 -1.4476
H 0.2567 2.2969 -1.3917

19
C=C/C=C(/C=O)C1CC1 conformer 2, 7.25 kJ/mol
C -1.4235 2.1930 1.9449
C -1.0679 1.1955 1.1229
C 0.2471 0.5941 1.1688
C 0.6779 -0.4242 0.3965
C 2.0482 -0.9444 0.6313
O 2.8401 -0.4779 1.4210
C -0.1278 -1.1002 -0.6555
C -0.7249 -0.3124 -1.7892
C 0.4432 -1.2185 -2.0460
H -0.7284 2.5854 2.6751
H -2.4091 2.6321 1.9055
H -1.7783 0.8110 0.4032
H 0.9496 0.9861 1.8971
H 2.3215 -1.8226 0.0210
H -0.7061 -1.9527 -0.3216
H -1.6934 -0.6121 -2.1587
H -0.5390 0.7511 -1.7976
H 0.2722 -2.1342 -2.5897
H 1.3988 -0.7493 -2.2289

19
C=C/C=C(/C=O)C1CC1 conformer 3, 13.41 kJ/mol
C 1.6388 1.8403 0.4723
C 0.6569 1.5946 1.3481
C -0.6389 1.0028 1.0354
C -0.9711 0.1415 0.0492
C -2.4099 -0.1846 -0.0515
O -2.8998 -0.8697 -0.9207
C -0.0609 -0.4911 -0.9353
C 1.2080 -1.1624 -0.4902
C 0.0426 -1.9906 -0.9500
H 1.5415 1.5938 -0.5742
H 2.5538 2.3159 0.7934
H 0.7919 1.9049 2.3773
H -1.4490 1.3022 1.6948
H -3.0414 0.2651 0.7373
H -0.0433 -0.0199 -1.9100
H 1.4280 -1.1484 0.5664
H 2.0702 -1.0885 -1.1355
H -0.5165 -2.5259 -0.1975
H 0.0990 -2.4801 -1.9094

19
C=C/C=C(/C=O)C1CC1 conformer 4, 14.72 kJ/mol
C 1.6031 2.5358 -0.6853
C 0.8313 1.5319 -0.2425
C 0.8198 0.2400 -0.8962
C 0.1122 -0.8699 -0.5890
C 0.3295 -2.0475 -1.4746
O 1.0893 -2.0841 -2.4158
C -0.8590 -1.0982 0.5054
C -1.8188 -0.0385 0.9905
C -0.7060 -0.4961 1.8814
H 1.6097 3.4985 -0.1964
H 2.2416 2.4062 -1.5489
H 0.2062 1.7007 0.6226
H 1.4712 0.1430 -1.7589
H -0.2717 -2.9377 -1.2161
H -1.2661 -2.1010 0.4996
H -2.8218 -0.3549 1.2319
H -1.7481 0.9342 0.5295
H 0.1362 0.1591 2.0391
H -0.9585 -1.1214 2.7238

**C=C/C=C(/C=O)CC**

1: C1-C2-C3-C4 179°; C3-C4-C5-O6 -179°; C3-C4-C7-C8 95° | 0.00
2: C1-C2-C3-C4 34°; C3-C4-C5-O6 -179°; C3-C4-C7-C8 -101° | 12.80
3: C1-C2-C3-C4 -180°; C3-C4-C5-O6 -1°; C3-C4-C7-C8 95° | 13.82
4: C1-C2-C3-C4 -180°; C3-C4-C5-O6 -180°; C3-C4-C7-C8 0° | 14.26
5: C1-C2-C3-C4 48°; C3-C4-C5-O6 178°; C3-C4-C7-C8 105° | 18.46

18
C=C/C=C(/C=O)CC conformer 1, 0.00 kJ/mol
C -2.6300 -1.3194 1.1517
C -1.6565 -0.4961 0.7393
C -0.7134 -0.8651 -0.2962
C 0.2861 -0.0950 -0.7756
C 1.1379 -0.6980 -1.8140
O 2.0818 -0.1383 -2.3297
C 0.6279 1.2901 -0.3199
C 1.7302 1.2805 0.7393
H -2.7480 -2.3027 0.7162
H -3.3248 -1.0294 1.9256
H -1.5565 0.4812 1.1930
H -0.8301 -1.8603 -0.7162
H 0.8603 -1.7267 -2.1078
H 0.9702 1.8559 -1.1862
H -0.2591 1.7889 0.0677
H 2.6294 0.8073 0.3488
H 1.9840 2.2958 1.0396
H 1.4106 0.7313 1.6246

18
C=C/C=C(/C=O)CC conformer 2, 12.80 kJ/mol
C 0.5351 1.0717 -2.1259
C 1.5328 0.8724 -1.2563
C 1.3983 0.4866 0.1451
C 0.4697 -0.3078 0.7169
C 0.6165 -0.5201 2.1693
O -0.1209 -1.2172 2.8315
C -0.6694 -1.0042 0.0423
C -1.9955 -0.2706 0.2473
H 0.7456 1.3743 -3.1410
H -0.5018 0.9722 -1.8421
H 2.5482 1.0486 -1.5918
H 2.1765 0.8644 0.8025
H 1.4666 0.0088 2.6372
H -0.7543 -2.0004 0.4775
H -0.4544 -1.1159 -1.0195
H -2.8080 -0.8018 -0.2459
H -2.2293 -0.2021 1.3080
H -1.9557 0.7414 -0.1552

18
C=C/C=C(/C=O)CC conformer 3, 13.82 kJ/mol
C 0.0417 -2.3877 -2.0709
C 0.2459 -1.5393 -1.0531
C -0.7896 -0.6559 -0.5609
C -0.6648 0.2242 0.4529
C -1.8405 1.0594 0.7968
O -2.9067 1.0357 0.2227
C 0.5829 0.4691 1.2503
C 1.3859 1.6483 0.7012
H -0.9192 -2.4422 -2.5647
H 0.8259 -3.0383 -2.4276
H 1.2199 -1.5038 -0.5820
H -1.7549 -0.7014 -1.0542
H -1.6903 1.7402 1.6557
H 1.2034 -0.4250 1.2715
H 0.3032 0.6739 2.2868
H 0.7818 2.5555 0.6832
H 1.7086 1.4462 -0.3195
H 2.2668 1.8412 1.3117

18
C=C/C=C(/C=O)CC conformer 4, 14.26 kJ/mol
C 1.9300 0.1644 -2.3002
C 1.0352 0.3563 -1.3209
C 0.6215 -0.7340 -0.4571
C -0.2564 -0.7677 0.5692
C -0.4012 -2.0972 1.2001
O -1.1415 -2.3317 2.1298
C -1.1139 0.2984 1.1867
C -1.0563 1.7091 0.6257
H 2.3681 -0.8099 -2.4739
H 2.2393 0.9726 -2.9458
H 0.6176 1.3390 -1.1752
H 1.1064 -1.6808 -0.6857
H 0.2244 -2.8954 0.7609
H -2.1424 -0.0688 1.1544
H -0.8726 0.3162 2.2521
H -1.3631 1.7441 -0.4186
H -1.7358 2.3468 1.1887
H -0.0593 2.1387 0.7098

**C=C/C=C(/C=O)CC#N**

1: C1-C2-C3-C4 180°; C3-C4-C5-O6 179°; C3-C4-C7-C8 61° | 0.00
2: C1-C2-C3-C4 36°; C3-C4-C5-O6 -177°; C3-C4-C7-C8 -91° | 10.63
3: C1-C2-C3-C4 180°; C3-C4-C5-O6 2°; C3-C4-C7-C8 105° | 17.53
4: C1-C2-C3-C4 49°; C3-C4-C5-O6 175°; C3-C4-C7-C8 113° | 20.23
5: C1-C2-C3-C4 -39°; C3-C4-C5-O6 -3°; C3-C4-C7-C8 97° | 25.99

16
C=C/C=C(/C=O)CC#N conformer 1, 0.00 kJ/mol
C 2.3951 -0.1736 1.5411
C 1.1712 -0.3364 1.0207
C 0.7824 0.2855 -0.2271
C -0.4171 0.1736 -0.8311
C -0.6142 0.8739 -2.1090
O -1.6376 0.8285 -2.7555
C -1.5790 -0.6350 -0.3105
C -2.0461 -0.1719 0.9964
N -2.3897 0.1891 2.0396
H 2.6770 -0.6392 2.4730
H 3.1360 0.4359 1.0410
H 0.4425 -0.9408 1.5449
H 1.5337 0.8983 -0.7166
H 0.2551 1.4569 -2.4573
H -2.3974 -0.5561 -1.0255
H -1.3120 -1.6887 -0.2240

16
C=C/C=C(/C=O)CC#N conformer 2, 10.63 kJ/mol
C -0.4326 -2.0849 -0.8534
C -1.1805 -1.5088 0.0957
C -0.7974 -0.3497 0.8945
C -0.0841 0.7263 0.5124
C 0.1571 1.7765 1.5180
O 0.7414 2.8094 1.2807
C 0.4445 0.9889 -0.8710
C 1.7998 0.4652 -1.0494
N 2.8541 0.0106 -1.1856
H -0.7953 -2.9560 -1.3787
H 0.5625 -1.7406 -1.0965
H -2.1373 -1.9511 0.3460
H -1.1646 -0.3389 1.9166
H -0.2421 1.5614 2.5239
H 0.4742 2.0655 -1.0353
H -0.1996 0.5261 -1.6179

16
C=C/C=C(/C=O)CC#N conformer 3, 17.53 kJ/mol
C -2.6795 -0.1963 1.2876
C -1.4250 -0.4283 0.8775
C -0.6314 0.5946 0.2319
C 0.6322 0.4757 -0.2160
C 1.2666 1.6346 -0.8905
O 0.7390 2.7129 -1.0367
C 1.4774 -0.7676 -0.0955
C 1.5962 -1.4708 -1.3765
N 1.6831 -2.0054 -2.3978
H -3.2683 -0.9680 1.7598
H -3.1387 0.7731 1.1502
H -0.9976 -1.4124 1.0190
H -1.1010 1.5606 0.0798
H 2.2898 1.4573 -1.2678
H 1.0729 -1.4561 0.6419
H 2.4841 -0.5039 0.2333

16
C=C/C=C(/C=O)CC#N conformer 4, 20.23 kJ/mol
C -2.0174 -1.4047 -0.4323
C -0.7386 -1.6498 -0.7312
C 0.2739 -0.6244 -0.9900
C 0.5519 0.4701 -0.2608
C 1.5969 1.3804 -0.7666
O 1.8697 2.4341 -0.2391
C -0.0948 0.8576 1.0419
C 0.8650 0.7894 2.1484
N 1.6107 0.6953 3.0262
H -2.7159 -2.2139 -0.2812
H -2.4008 -0.3958 -0.3643
H -0.4137 -2.6761 -0.8554
H 0.8907 -0.7826 -1.8707
H 2.1137 1.0431 -1.6817
H -0.4668 1.8802 0.9813
H -0.9247 0.1971 1.2757

**C=C/C=C(/C=O)CC(C)=O**

1: C1-C2-C3-C4 179°; C3-C4-C5-O6 -176°; C3-C4-C7-C8 77°; C4-C7-C8-C9 78° | 0.00
2: C1-C2-C3-C4 -179°; C3-C4-C5-O6 176°; C3-C4-C7-C8 -106°; C4-C7-C8-C9 -135° | 3.38
3: C1-C2-C3-C4 -179°; C3-C4-C5-O6 -176°; C3-C4-C7-C8 109°; C4-C7-C8-C9 -20° | 9.20
4: C1-C2-C3-C4 -43°; C3-C4-C5-O6 -176°; C3-C4-C7-C8 104°; C4-C7-C8-C9 132° | 10.54
5: C1-C2-C3-C4 179°; C3-C4-C5-O6 -2°; C3-C4-C7-C8 74°; C4-C7-C8-C9 64° | 17.90